Enthalpies of isomers (calculated, isolated molecules, 298.15 K):

C8H14S (±1.7 kJ/mol)

isomer,ΔH relative to the lowest isomer listed (kJ/mol)
C=C[C@@H]1CCS[C@H](C)C1,51.4
C#CCCSCC(C)C,186.1
S[C@@H]1CC[C@H]2CCC[C@H]21,0.0
C1CSC[C@@H]2CC[C@@H]2C1,84.8
C#CCSCC(C)(C)C,181.5
S[C@@H]1CCC[C@@H]2CC[C@@H]21,70.3

C10H17F2OP (±1 kJ/mol)

isomer,ΔH relative to the lowest isomer listed (kJ/mol)
CP(C)[C@@H]1CCC[C@](C=O)(C(F)F)C1,0.0
CP(C)[C@@H]1CCC[C@@](C=O)(C(F)F)C1,9.6

C18H30N4O (±4 kJ/mol)

isomer,ΔH relative to the lowest isomer listed (kJ/mol)
C(=N/O/C=N/[C@@H]1CN[C@H]2CCC[C@@H]2C1)/[C@]12CC[C@H]1CCCCN2,220.4
ON[C@@H]1C[C@H]2CC[C@@H]3CCC[C@@H](NCc4cc[nH]c4)N[C@@H]3[C@@H]2C1,85.9
C[C@@]1(C#N)[C@H]2CN([C@@H](O)[C@@H]3CCCCN3)CC[C@@]23CCNC[C@@H]13,99.0
CN[C@@H]1CCNC[C@@H]([C@@H](O)[C@H]2CCNc3cnccc3C2)CC1,0.0

C10H12N4O3 (±1.1 kJ/mol)

isomer,ΔH relative to the lowest isomer listed (kJ/mol)
O=C[C@@H]1C[C@@H](OC(=O)n2ncnn2)C[C@@H]2C[C@@H]21,0.0
O=C[C@@H]1C[C@@H](OC(=O)n2ncnn2)C[C@@H]2C[C@H]21,125.3
O=C[C@@H]1C[C@@H](OC(=O)n2ncnn2)C[C@H]2C[C@@H]21,118.6
O=C[C@@H]1C[C@@H](OC(=O)n2ncnn2)C[C@H]2C[C@H]21,4.1

C11H23NO4S (±1.1 kJ/mol)

isomer,ΔH relative to the lowest isomer listed (kJ/mol)
COC[C@@](C)(CS(N)(=O)=O)[C@@H]1OC[C@@H]1C(C)C,31.8
COC[C@@](C)(CS(N)(=O)=O)[C@H]1OC[C@@H]1C(C)C,3.1
COC[C@@](C)(CS(N)(=O)=O)[C@@H]1OC[C@H]1C(C)C,0.0
COC[C@@](C)(CS(N)(=O)=O)[C@H]1OC[C@H]1C(C)C,33.0

C10H11BN2O4 (±3 kJ/mol)

isomer,ΔH relative to the lowest isomer listed (kJ/mol)
OCNc1ccc(B(O)O)c2nc(O)ccc12,0.0
C#Cc1cc(OB(O)O)cnc1NC(=O)CC,82.6

C5H11NO3S2 (±0.9 kJ/mol)

isomer,ΔH relative to the lowest isomer listed (kJ/mol)
CO/C(CS)=N\CS(C)(=O)=O,17.7
CO/C(CS)=N/CS(C)(=O)=O,0.0

C4H11N3O2S (±1.9 kJ/mol)

isomer,ΔH relative to the lowest isomer listed (kJ/mol)
NN[C@@H]1CC[C@@H]1S(N)(=O)=O,141.6
NCNS(=O)(=O)C1CNC1,115.1
NS(=O)(=O)C1NCCCN1,10.3
NS(=O)(=O)[C@@H]1CCNCN1,10.0
C[S@@](=O)CNC(=O)C(N)N,0.0